**Bond lengths and angles (computed, isolated molecules, atoms numbered as in the SMILES, hydrogens last)**

F[C@H]1CCC[C@@H](Br)C1

| bond | length (Å) |
| --- | --- |
| F1-C2 | 1.391 |
| C2-C3 | 1.511 |
| C3-C4 | 1.526 |
| C4-C5 | 1.528 |
| C5-C6 | 1.517 |
| C6-Br7 | 1.954 |
| C6-C8 | 1.518 |
| C8-C2 | 1.518 |

| angle | value (degrees) |
| --- | --- |
| F1-C2-C3 | 109.5 |
| F1-C2-C8 | 108.5 |
| C3-C2-C8 | 111.8 |
| C2-C3-C4 | 109.8 |
| C3-C4-C5 | 111.2 |
| C4-C5-C6 | 109.8 |
| C5-C6-Br7 | 110.0 |
| C5-C6-C8 | 112.0 |
| Br7-C6-C8 | 109.5 |
| C6-C8-C2 | 109.5 |

CS/C=C/S

| bond | length (Å) |
| --- | --- |
| C1-S2 | 1.803 |
| S2-C3 | 1.747 |
| C3=C4 | 1.337 |
| C4-S5 | 1.757 |

| angle | value (degrees) |
| --- | --- |
| C1-S2-C3 | 99.4 |
| S2-C3-C4 | 121.9 |
| C3-C4-S5 | 121.0 |

CS/C=C\S

| bond | length (Å) |
| --- | --- |
| C1-S2 | 1.802 |
| S2-C3 | 1.746 |
| C3=C4 | 1.339 |
| C4-S5 | 1.746 |

| angle | value (degrees) |
| --- | --- |
| C1-S2-C3 | 99.5 |
| S2-C3-C4 | 124.0 |
| C3-C4-S5 | 127.4 |

C=C[C@H](C=O)OC(=O)CCC

| bond | length (Å) |
| --- | --- |
| C1=C2 | 1.331 |
| C2-C3 | 1.495 |
| C3-C4 | 1.524 |
| C4=O5 | 1.201 |
| C3-O6 | 1.420 |
| O6-C7 | 1.355 |
| C7=O8 | 1.203 |
| C7-C9 | 1.503 |
| C9-C10 | 1.520 |
| C10-C11 | 1.522 |

| angle | value (degrees) |
| --- | --- |
| C1-C2-C3 | 123.1 |
| C2-C3-C4 | 109.2 |
| C2-C3-O6 | 108.1 |
| C4-C3-O6 | 110.4 |
| C3-C4-O5 | 124.0 |
| C3-O6-C7 | 114.5 |
| O6-C7-O8 | 122.8 |
| O6-C7-C9 | 110.9 |
| O8-C7-C9 | 126.3 |
| C7-C9-C10 | 112.9 |
| C9-C10-C11 | 112.6 |

C/N=C(/Br)CCCl

| bond | length (Å) |
| --- | --- |
| C1-N2 | 1.461 |
| N2=C3 | 1.250 |
| C3-Br4 | 1.927 |
| C3-C5 | 1.504 |
| C5-C6 | 1.517 |
| C6-Cl7 | 1.786 |

| angle | value (degrees) |
| --- | --- |
| C1-N2-C3 | 119.3 |
| N2-C3-Br4 | 117.1 |
| N2-C3-C5 | 130.6 |
| Br4-C3-C5 | 112.4 |
| C3-C5-C6 | 113.0 |
| C5-C6-Cl7 | 111.0 |